**Bond lengths and angles of C[P@@](OB(O)c1ccccc1COC(=O)O)[C@H](C(=O)O)[N+](=O)[O-], calculated (gas phase, atoms numbered as in the SMILES, hydrogens last)**

bond,length (Å)
C1-P2,1.815
P2-O3,1.641
O3-B4,1.386
B4-O5,1.351
B4-C6,1.567
C6:C7,1.397
C7:C8,1.391
C8:C9,1.389
C9:C10,1.391
C10:C11,1.390
C11-C12,1.501
C12-O13,1.454
O13-C14,1.330
C14=O15,1.199
C14-O16,1.343
P2-C17,1.885
C17-C18,1.510
C18=O19,1.202
C18-O20,1.337
C17-N21,1.486
N21=O22,1.224
N21-O23,1.222
C11:C6,1.404
C1-H24,1.089
C1-H25,1.089
C1-H26,1.088
O5-H27,0.965
C7-H28,1.083
C8-H29,1.081
C9-H30,1.081
C10-H31,1.082
C12-H32,1.085
C12-H33,1.086
O16-H34,0.963
C17-H35,1.088
O20-H36,0.966

angle,value (degrees)
C1-P2-O3,98.2
C1-P2-C17,101.0
O3-P2-C17,95.8
P2-O3-B4,123.4
O3-B4-O5,117.9
O3-B4-C6,121.4
O5-B4-C6,120.7
B4-C6-C7,119.4
B4-C6-C11,122.2
C7-C6-C11,118.3
C6-C7-C8,121.2
C7-C8-C9,119.8
C8-C9-C10,119.8
C9-C10-C11,120.4